# Reaction enthalpies from bond strengths (computed, isolated molecules, 298.15 K, bond dissociation enthalpies in kJ/mol, ±2 kJ/mol)

COC(=O)c1cccc(S(=O)(=O)NCC(C)=O)c1 + OO (hydrogen peroxide) → COC(=O)c1cccc(S(=O)(=O)O)c1 + CC(=O)CNO: ΔH -104.7 kJ/mol
  broken: S-N in COC(=O)c1cccc(S(=O)(=O)NCC(C)=O)c1 318.7, O-O in OO (hydrogen peroxide) 209.5
  formed: S-O in COC(=O)c1cccc(S(=O)(=O)O)c1 371.7, N-O in CC(=O)CNO 261.2

CC(C)(C)COC(=O)C(N)S + F (hydrogen fluoride) → CC(C)(C)F + COC(=O)C(N)S: ΔH 34.1 kJ/mol
  broken: C-C in CC(C)(C)COC(=O)C(N)S 374.1, F-H in F (hydrogen fluoride) 570.3
  formed: C-F in CC(C)(C)F 488.6, C-H in COC(=O)C(N)S 421.7

CP(C)CC(F)CCl + OO (hydrogen peroxide) → CP(C)CC(O)F + OCCl: ΔH -253.1 kJ/mol
  broken: C-C in CP(C)CC(F)CCl 369.6, O-O in OO (hydrogen peroxide) 209.5
  formed: C-O in CP(C)CC(O)F 436.5, C-O in OCCl 395.7